Relaxed molecules: calculated positions (Å); atoms in the order of the SMILES, hydrogens last

atom x y z
C1 1.968 1.506 -1.678
C2 0.719 1.890 -1.416
C3 0.256 2.443 -0.105
C4 -0.570 1.424 0.688
N5 0.302 0.384 1.199
C6 0.269 -0.775 0.697
C7 -0.628 -1.294 -0.397
O8 -1.952 -1.402 0.159
C9 -2.879 -1.834 -0.705
F10 -3.012 -1.019 -1.761
F11 -4.038 -1.889 -0.077
F12 -2.604 -3.047 -1.194
O13 1.095 -1.753 1.116
C14 2.006 -1.380 2.148
H15 2.749 1.605 -0.935
H16 2.241 1.095 -2.639
H17 -0.040 1.776 -2.186
H18 1.111 2.742 0.501
H19 -0.362 3.327 -0.275
H20 -1.390 1.047 0.071
H21 -1.016 1.923 1.547
H22 -0.283 -2.273 -0.715
H23 -0.638 -0.605 -1.239
H24 2.597 -2.266 2.346
H25 2.636 -0.558 1.816
H26 1.464 -1.067 3.037

Bonds of each atom but hydrogen, with their lengths:
C1: C2 1.333, H15 1.083, H16 1.080
C2: C1 1.333, C3 1.496, H17 1.087
C3: C2 1.496, C4 1.533, H18 1.090, H19 1.092
C4: C3 1.533, N5 1.450, H20 1.093, H21 1.089
N5: C4 1.450, C6 1.263
C6: N5 1.263, C7 1.507, O13 1.347
C7: C6 1.507, O8 1.440, H22 1.086, H23 1.088
O8: C7 1.440, C9 1.339
C9: O8 1.339, F10 1.341, F11 1.319, F12 1.336
F10: C9 1.341
F11: C9 1.319
F12: C9 1.336
O13: C6 1.347, C14 1.426
C14: O13 1.426, H24 1.083, H25 1.088, H26 1.087

Double bonds: C1=C2, N5=C6

N5=C6 E: C4 and O13 on opposite sides

SMILES: C=CCC/N=C(\COC(F)(F)F)OC

atom x y z
O1 0.903 0.339 -1.618
C2 -0.016 0.193 -0.840
C3 -0.731 -1.110 -0.644
Si4 0.191 -2.201 0.589
N5 -0.465 1.232 -0.048
C6 0.294 2.416 0.063
Br7 1.672 2.308 1.477
H8 -0.762 -1.627 -1.602
H9 -1.754 -0.961 -0.294
H10 0.249 -1.508 1.891
H11 -0.553 -3.466 0.743
H12 1.552 -2.469 0.100
H13 -1.103 1.012 0.697
H14 -0.321 3.261 0.342
H15 0.841 2.584 -0.855

Bonds of each atom but hydrogen, with their lengths:
O1: C2 1.213
C2: O1 1.213, C3 1.499, N5 1.381
C3: C2 1.499, Si4 1.887, H8 1.089, H9 1.091
Si4: C3 1.887, H10 1.476, H11 1.476, H12 1.471
N5: C2 1.381, C6 1.411, H13 1.005
C6: N5 1.411, Br7 1.977, H14 1.082, H15 1.082
Br7: C6 1.977

Double bond: O1=C2

SMILES: O=C(C[SiH3])NCBr